## Calculated conformers (isolated molecules, atoms numbered as in the SMILES, hydrogens last, ±0.004 eV)

### CCc1cscc1C(N)=O

conformer,shape,energy above the lowest (eV)
1,C1-C2-C3-C4 -109°; C6-C7-C8-N9 28°; C7-C8-N9-H18 173°,0.000
2,C1-C2-C3-C4 93°; C6-C7-C8-N9 24°; C7-C8-N9-H18 173°,0.002
3,C1-C2-C3-C4 5°; C6-C7-C8-N9 -25°; C7-C8-N9-H18 -24°,0.011
4,C1-C2-C3-C4 -7°; C6-C7-C8-N9 -169°; C7-C8-N9-H18 18°,0.068
5,C1-C2-C3-C4 -111°; C6-C7-C8-N9 -150°; C7-C8-N9-H18 170°,0.079

### CCc1cscc1C1CC1

conformer,shape,energy above the lowest (eV)
1,C1-C2-C3-C4 2°; C6-C7-C8-C9 -24°,0.000
2,C1-C2-C3-C4 100°; C6-C7-C8-C9 101°,0.009
3,C1-C2-C3-C4 87°; C6-C7-C8-C9 -156°,0.129

### CCc1cscc1CN

conformer,shape,energy above the lowest (eV)
1,C1-C2-C3-C4 95°; C6-C7-C8-N9 110°; C7-C8-N9-H19 -178°,0.000
2,C1-C2-C3-C4 77°; C6-C7-C8-N9 -109°; C7-C8-N9-H19 -65°,0.028
3,C1-C2-C3-C4 2°; C6-C7-C8-N9 -92°; C7-C8-N9-H19 -169°,0.062
4,C1-C2-C3-C4 95°; C6-C7-C8-N9 86°; C7-C8-N9-H19 52°,0.064

### CCc1cscc1CO

conformer,shape,energy above the lowest (eV)
1,C1-C2-C3-C4 83°; C6-C7-C8-O9 -114°; C7-C8-O9-H19 55°,0.000
2,C1-C2-C3-C4 -2°; C6-C7-C8-O9 94°; C7-C8-O9-H19 37°,0.055
3,C1-C2-C3-C4 94°; C6-C7-C8-O9 89°; C7-C8-O9-H19 39°,0.057
4,C1-C2-C3-C4 95°; C6-C7-C8-O9 -3°; C7-C8-O9-H19 178°,0.058
5,C1-C2-C3-C4 -95°; C6-C7-C8-O9 -111°; C7-C8-O9-H19 -176°,0.063

### CCc1cscc1OC(C)=O

conformer,shape,energy above the lowest (eV)
1,C1-C2-C3-C4 -105°; C6-C7-O8-C9 -3°; C7-O8-C9-C10 -178°,0.000
2,C1-C2-C3-C4 108°; C6-C7-O8-C9 106°; C7-O8-C9-C10 179°,0.019
3,C1-C2-C3-C4 -107°; C6-C7-O8-C9 -97°; C7-O8-C9-C10 5°,0.169
4,C1-C2-C3-C4 104°; C6-C7-O8-C9 -80°; C7-O8-C9-C10 2°,0.191

### CCc1cscc1[N+](=O)[O-]

conformer,shape,energy above the lowest (eV)
1,C1-C2-C3-C4 0°; C6-C7-N8-O9 0°,0.000
2,C1-C2-C3-C4 102°; C6-C7-N8-O9 178°,0.002